## Enthalpies of isomers, computed (gas phase, 298.15 K)

### C16H27NO2S (±0.013 eV)

| isomer | ΔH relative to the lowest isomer listed (eV) |
| --- | --- |
| OCCN1C[C@H]2CCO[C@]2(S[C@H]2CC[C@@H]3CCC[C@H]32)C1 | 0.321 |
| OCCN1C[C@H]2CCO[C@]2(S[C@H]2CC[C@@H]3CCC[C@@H]32)C1 | 0.013 |
| OCCN1C[C@H]2CCO[C@]2(S[C@@H]2CC[C@H]3CCC[C@H]32)C1 | 0.013 |
| OCCN1C[C@H]2CCO[C@]2(S[C@H]2CC[C@H]3CCC[C@H]32)C1 | 0.000 |

### C6H7NO2 (±0.018 eV)

| isomer | ΔH relative to the lowest isomer listed (eV) |
| --- | --- |
| OOCc1ccncc1 | 2.384 |
| NC(=O)/C=C/C=C/C=O | 0.000 |

### C14H16 (±0.01 eV)

| isomer | ΔH relative to the lowest isomer listed (eV) |
| --- | --- |
| CC#C[C@H]1CC[C@H](c2ccccc2)C1 | 0.001 |
| CC#C[C@H]1CC[C@@H](c2ccccc2)C1 | 0.000 |

### C13H24N2O2 (±0.03 eV)

| isomer | ΔH relative to the lowest isomer listed (eV) |
| --- | --- |
| C=C[C@H](C)N1C[C@H](C(=O)O)CC[C@H](N(C)C)C1 | 0.324 |
| C1CO[C@H]2NCC[C@@H](CN[C@H]3CCCO3)[C@@H]2C1 | 0.000 |

### C10H12FNO (±0.01 eV)

| isomer | ΔH relative to the lowest isomer listed (eV) |
| --- | --- |
| CN(/C=C\F)COc1ccccc1 | 0.012 |
| CN(/C=C/F)COc1ccccc1 | 0.000 |

### C17H26N4 (±0.04 eV)

| isomer | ΔH relative to the lowest isomer listed (eV) |
| --- | --- |
| CN[C@]12CC[C@H]1CC[C@H]2Cc1cnnc2c1[C@H](N(C)C)C2 | 3.043 |
| c1cc2c([nH]1)C[C@H](N[C@H]1C[C@@]34CCC[C@H]3C[C@@H]14)NCNC2 | 2.681 |
| C#C[C@H]1CCC[C@@]1(C)CC[C@H](NN)c1ccnc(CN)c1 | 2.348 |
| CN(C)/C(=C/c1cccnn1)C[C@H]1NC[C@@H]2CCCC[C@@H]21 | 1.539 |
| CNc1cc2ccc(CCN3CCCC[C@H]3CN)cc2[nH]1 | 0.000 |